Reaction enthalpies from bond strengths (computed, isolated molecules, 298.15 K, bond dissociation enthalpies in kcal/mol, ±0.5 kcal/mol):

CS(=O)c1ccccn1 (2-methylsulfinylpyridine) + CCl (chloromethane) -> C (methane) + CS(=O)c1cccc(Cl)n1: ΔH -6.1 kcal/mol
  broken: H-C in CS(=O)c1ccccn1 (2-methylsulfinylpyridine) 108.4, C-Cl in CCl (chloromethane) 83.6
  formed: H-C in C (methane) 104.7, C-Cl in CS(=O)c1cccc(Cl)n1 93.4